Vibrations (computed, isolated molecules, harmonic):

CC[C@@H]([C@@H]1C[C@H](S)[C@H]2CCCC[C@H]12)[N@]1[C@H](NC)[C@H]1NO, C15H29N3OS

Vibrational wavenumbers, cm⁻¹: 26, 34, 48, 51, 73, 85, 98, 100, 142, 157, 164, 175, 200, 207, 212, 225, 240, 264, 279, 289, 308, 323, 349, 358, 369, 398, 422, 440, 453, 475, 501, 519, 544, 602, 622, 698, 742, 795, 804, 815, 831, 855, 867, 874, 888, 896, 906, 914, 932, 943, 961, 972, 1006, 1036, 1047, 1051, 1060, 1066, 1080, 1083, 1087, 1102, 1112, 1116, 1130, 1140, 1147, 1159, 1170, 1182, 1185, 1194, 1208, 1222, 1227, 1228, 1264, 1278, 1286, 1292, 1300, 1304, 1316, 1330, 1333, 1344, 1347, 1355, 1364, 1368, 1373, 1375, 1384, 1392, 1404, 1409, 1414, 1416, 1451, 1465, 1467, 1483, 1489, 1492, 1495, 1500, 1502, 1504, 1506, 1509, 1514, 1528, 2698, 2968, 2987, 3004, 3006, 3016, 3018, 3022, 3028, 3036, 3045, 3051, 3056, 3064, 3069, 3071, 3076, 3080, 3085, 3087, 3099, 3108, 3111, 3119, 3123, 3131, 3471, 3524, 3836
Zero-point energy: 11.904 eV
Entropy at 298.15 K (vibrations below 60 cm^-1 counted as 60): 639.6 J/(mol K)
Rotational constants (GHz): 0.468, 0.170, 0.153

CS(=O)(=O)C[C@@H](O)[C@@H](O)c1ccc([N+](=O)[O-])cc1, C10H13NO6S

Vibrational wavenumbers, cm⁻¹: 28, 29, 33, 57, 83, 95, 119, 157, 176, 203, 230, 263, 276, 284, 312, 317, 361, 406, 418, 435, 477, 491, 493, 512, 532, 549, 561, 637, 659, 683, 712, 759, 784, 801, 832, 856, 863, 872, 892, 930, 974, 984, 988, 1004, 1035, 1052, 1095, 1114, 1132, 1137, 1174, 1195, 1196, 1225, 1239, 1263, 1296, 1323, 1339, 1354, 1357, 1363, 1386, 1394, 1436, 1441, 1449, 1458, 1462, 1464, 1537, 1586, 1653, 1656, 3012, 3031, 3062, 3071, 3142, 3169, 3178, 3184, 3220, 3235, 3236, 3721, 3794
Zero-point energy: 6.447 eV
Entropy at 298.15 K (vibrations below 60 cm^-1 counted as 60): 560.1 J/(mol K)
Rotational constants (GHz): 0.667, 0.187, 0.166

C[C@@]1(Oc2nncc(S)n2)C[C@@](S)(C(=O)O)NC[C@@H]1NN, C10H16N6O3S2

Vibrational wavenumbers, cm⁻¹: 24, 48, 52, 56, 77, 83, 121, 146, 159, 167, 185, 191, 199, 206, 218, 245, 246, 270, 278, 295, 309, 325, 346, 360, 382, 437, 444, 450, 492, 508, 532, 545, 559, 584, 625, 662, 664, 678, 715, 737, 767, 774, 786, 801, 839, 852, 891, 905, 910, 937, 965, 989, 994, 1018, 1025, 1046, 1078, 1107, 1111, 1150, 1156, 1178, 1186, 1200, 1212, 1218, 1263, 1264, 1292, 1307, 1316, 1330, 1362, 1382, 1395, 1408, 1412, 1419, 1459, 1474, 1488, 1499, 1512, 1513, 1516, 1560, 1571, 1676, 1818, 2696, 2709, 3002, 3030, 3043, 3058, 3082, 3138, 3157, 3158, 3204, 3455, 3496, 3566, 3576, 3773
Zero-point energy: 7.693 eV
Entropy at 298.15 K (vibrations below 60 cm^-1 counted as 60): 629.0 J/(mol K)
Rotational constants (GHz): 0.348, 0.198, 0.156

CSC/C=C/c1ccc(C#N)cc1, C11H11NS

Vibrational wavenumbers, cm⁻¹: 21, 41, 65, 78, 118, 147, 167, 192, 255, 272, 296, 348, 406, 419, 474, 523, 553, 556, 656, 696, 726, 738, 761, 822, 846, 850, 876, 899, 973, 980, 988, 990, 1004, 1038, 1085, 1130, 1185, 1197, 1226, 1238, 1253, 1306, 1330, 1336, 1356, 1362, 1442, 1466, 1475, 1492, 1547, 1604, 1657, 1698, 2279, 3042, 3051, 3109, 3130, 3140, 3148, 3167, 3184, 3197, 3210, 3212
Zero-point energy: 5.147 eV
Entropy at 298.15 K (vibrations below 60 cm^-1 counted as 60): 481.2 J/(mol K)
Rotational constants (GHz): 2.417, 0.234, 0.230

CC(=O)/C=C/CN(C)C, C7H13NO

Vibrational wavenumbers, cm⁻¹: 39, 69, 87, 145, 148, 196, 254, 272, 296, 320, 388, 414, 449, 539, 548, 595, 810, 819, 891, 981, 1008, 1017, 1048, 1060, 1069, 1122, 1131, 1179, 1211, 1262, 1285, 1308, 1318, 1334, 1394, 1400, 1444, 1471, 1479, 1488, 1489, 1493, 1505, 1507, 1518, 1696, 1737, 2935, 2940, 2946, 3049, 3052, 3078, 3085, 3120, 3126, 3132, 3164, 3166, 3171
Zero-point energy: 5.220 eV
Entropy at 298.15 K (vibrations below 60 cm^-1 counted as 60): 426.7 J/(mol K)
Rotational constants (GHz): 4.223, 0.615, 0.610

COc1cc2ccnnc2c2c(OC)ccnc12, C13H11N3O2

Vibrational wavenumbers, cm⁻¹: 34, 68, 94, 117, 161, 175, 188, 206, 249, 279, 290, 300, 331, 339, 363, 412, 436, 472, 514, 528, 564, 617, 618, 661, 669, 709, 720, 786, 812, 820, 831, 846, 874, 892, 935, 982, 984, 1022, 1048, 1082, 1112, 1131, 1139, 1173, 1179, 1181, 1211, 1213, 1239, 1254, 1285, 1311, 1333, 1336, 1385, 1416, 1439, 1467, 1478, 1493, 1507, 1510, 1513, 1514, 1522, 1551, 1600, 1625, 1628, 1666, 3023, 3027, 3093, 3100, 3165, 3166, 3168, 3182, 3204, 3212, 3236
Zero-point energy: 6.076 eV
Entropy at 298.15 K (vibrations below 60 cm^-1 counted as 60): 496.5 J/(mol K)
Rotational constants (GHz): 0.523, 0.451, 0.243